Enthalpies of isomers, calculated (gas phase, 298.15 K, ±0.2 kcal/mol):

**C13H16N2**

isomer,enthalpy above the lowest of these (kcal/mol)
CN(C)[C@H]1CC[C@@H]1c1ccc(C#N)cc1,0.0
CN(C)[C@H]1CC[C@H]1c1ccc(C#N)cc1,2.5

**C7H8O3**

isomer,enthalpy above the lowest of these (kcal/mol)
C#C[C@H]1C[C@H](CO)OC1=O,0.0
C#C[C@H]1C[C@@H](CO)OC1=O,0.1

**C19H34N2O3**

isomer,enthalpy above the lowest of these (kcal/mol)
CC[C@@H]1CC[C@](CCC[C@H]2[C@H](NC)C[C@H]2C(N)=O)(C(=O)OC)CC1,0.0
CC[C@@H]1CC[C@](CCC[C@H]2[C@@H](NC)C[C@@H]2C(N)=O)(C(=O)OC)CC1,0.6
CC[C@@H]1CC[C@@](CCC[C@H]2[C@H](NC)C[C@H]2C(N)=O)(C(=O)OC)CC1,1.6
CC[C@@H]1CC[C@](CCC[C@@H]2[C@H](C(N)=O)C[C@@H]2NC)(C(=O)OC)CC1,1.7